Electron affinities of radicals, calculated (gas phase, 298.15 K, from a machine-learned potential, ±0.5 kcal/mol)

| radical | anion | electron affinity (kcal/mol) |
| --- | --- | --- |
| [CH2]C(=O)NCC(O)CN(C)C | [CH2-]C(=O)NCC(O)CN(C)C | 37.6 |
| [CH2]C(=O)NCC(O)CC1CC1 | [CH2-]C(=O)NCC(O)CC1CC1 | 47.2 |
| [CH2]C(=O)NCC(O)CS | [CH2-]C(=O)NCC(O)CS | 47.7 |
| [CH2]C(=O)NCC(O)CF | [CH2-]C(=O)NCC(O)CF | 48.7 |
| [CH2]C(=O)NCC(O)CC(F)(F)F | [CH2-]C(=O)NCC(O)CC(F)(F)F | 50.9 |
| [CH2]C(=O)NCC(O)CS(C)(=O)=O | [CH2-]C(=O)NCC(O)CS(C)(=O)=O | 54.0 |
| [CH2]C(=O)NCC(O)C[N+](=O)[O-] | [CH2-]C(=O)NCC(O)C[N+](=O)[O-] | 54.6 |
| [CH2]C(=O)OCC(O)CBr | [CH2-]C(=O)OCC(O)CBr | 57.4 |
| CC(=O)NCC(O)[CH]S(C)(=O)=O | CC(=O)NCC(O)[CH-]S(C)(=O)=O | 59.3 |
| CC(=O)NCC([O])CC1CC1 | CC(=O)NCC([O-])CC1CC1 | 60.1 |
| [CH2]S(=O)(=O)CC(O)CNC(C)=O | [CH2-]S(=O)(=O)CC(O)CNC(C)=O | 61.9 |
| CC(=O)NCC([O])CN(C)C | CC(=O)NCC([O-])CN(C)C | 62.3 |
| CC(=O)OCC([O])CBr | CC(=O)OCC([O-])CBr | 64.8 |
| CC(=O)NCC([O])CS | CC(=O)NCC([O-])CS | 66.0 |
| CC(=O)NCC(O)C[S] | CC(=O)NCC(O)C[S-] | 67.2 |
| CC(=O)NCC([O])CF | CC(=O)NCC([O-])CF | 67.3 |
| CC(=O)[N]CC(O)CN(C)C | CC(=O)[N-]CC(O)CN(C)C | 69.4 |
| CC(=O)NCC([O])CC(F)(F)F | CC(=O)NCC([O-])CC(F)(F)F | 70.2 |
| CC(=O)[N]CC(O)CC1CC1 | CC(=O)[N-]CC(O)CC1CC1 | 71.8 |
| CC(=O)NCC([O])CS(C)(=O)=O | CC(=O)NCC([O-])CS(C)(=O)=O | 72.3 |
| CC(=O)[N]CC(O)CS | CC(=O)[N-]CC(O)CS | 73.4 |
| CC(=O)NCC([O])C[N+](=O)[O-] | CC(=O)NCC([O-])C[N+](=O)[O-] | 74.0 |
| CC(=O)[N]CC(O)CF | CC(=O)[N-]CC(O)CF | 74.2 |
| CC(=O)[N]CC(O)CC(F)(F)F | CC(=O)[N-]CC(O)CC(F)(F)F | 77.7 |
| CC(=O)[N]CC(O)CS(C)(=O)=O | CC(=O)[N-]CC(O)CS(C)(=O)=O | 81.6 |
| CC(=O)[N]CC(O)C[N+](=O)[O-] | CC(=O)[N-]CC(O)C[N+](=O)[O-] | 81.8 |